Enthalpies of isomers of C19H38ClN2OP (computed, gas phase, 298.15 K, ±0.3 kcal/mol):

isomer,ΔH relative to the lowest isomer listed (kcal/mol)
CN(CCCCO)[C@@H]1C[C@@H](Cl)C[C@H]1CC[C@@H]1CC[C@@H](P(C)C)NC1,0.0
CN(CCCCO)[C@@H]1C[C@@H](Cl)C[C@H]1CC[C@H]1CC[C@H](P(C)C)NC1,0.1
CN(CCCCO)[C@@H]1C[C@@H](Cl)C[C@@H]1CC[C@H]1CC[C@@H](P(C)C)NC1,2.3
CN(CCCCO)[C@@H]1C[C@H](Cl)C[C@@H]1CC[C@@H]1CC[C@H](P(C)C)NC1,5.5